## Computed conformers (gas phase, atoms numbered as in the SMILES, hydrogens last, machine-learned potential, ±0.1 kcal/mol)

### C[C@@H]1C[C@H](/C=N\O)C1

conformer	shape	energy above the lowest (kcal/mol)
1	C3-C4-C5-N6 -177°; C5-N6-O7-H17 -180°	0.00
2	C3-C4-C5-N6 -54°; C5-N6-O7-H17 -180°	1.42

19
C[C@@H]1C[C@H](/C=N\O)C1 conformer 1, 0.00 kcal/mol
C -0.096 0.401 -2.592
C -0.183 -0.401 -1.314
C -1.289 -0.057 -0.292
C -0.280 -0.348 0.837
C -0.296 0.516 2.048
N 0.507 0.439 3.037
O 1.427 -0.607 2.842
C 0.856 -0.144 -0.201
H -0.961 0.224 -3.231
H 0.799 0.142 -3.159
H -0.055 1.468 -2.370
H -0.217 -1.470 -1.536
H -2.215 -0.629 -0.315
H -1.524 1.009 -0.332
H -0.310 -1.397 1.135
H -1.027 1.311 2.141
H 1.959 -0.558 3.639
H 1.186 0.896 -0.211
H 1.722 -0.796 -0.126

19
C[C@@H]1C[C@H](/C=N\O)C1 conformer 2, 1.42 kcal/mol
C 0.765 1.250 1.877
C -0.028 1.205 0.592
C -1.089 0.094 0.422
C -0.665 -0.018 -1.067
C -0.670 -1.338 -1.762
N -0.096 -2.433 -1.436
O 0.635 -2.318 -0.239
C 0.668 0.678 -0.683
H 0.129 1.512 2.724
H 1.567 1.987 1.820
H 1.213 0.277 2.079
H -0.480 2.178 0.388
H -2.130 0.342 0.620
H -0.810 -0.799 0.975
H -1.266 0.672 -1.658
H -1.230 -1.441 -2.684
H 0.991 -3.203 -0.144
H 1.433 -0.053 -0.435
H 1.064 1.404 -1.390

### C[C@@H]1C[C@@H](/C=N/O)C1

conformer	shape	energy above the lowest (kcal/mol)
1	C3-C4-C5-N6 -129°; C5-N6-O7-H17 -180°	0.00
2	C3-C4-C5-N6 -7°; C5-N6-O7-H17 180°	0.23
3	C3-C4-C5-N6 110°; C5-N6-O7-H17 -180°	0.46

19
C[C@@H]1C[C@@H](/C=N/O)C1 conformer 1, 0.00 kcal/mol
C -1.856 -1.260 1.291
C -0.514 -1.420 0.603
C 0.527 -0.364 1.044
C 0.136 0.493 -0.187
C 1.222 1.174 -0.928
N 1.144 2.421 -1.175
O 2.277 2.856 -1.883
C -0.475 -0.789 -0.809
H -1.791 -1.536 2.344
H -2.200 -0.225 1.238
H -2.613 -1.887 0.821
H -0.184 -2.456 0.663
H 0.401 0.090 2.025
H 1.546 -0.739 0.950
H -0.634 1.221 0.062
H 2.089 0.603 -1.260
H 2.098 3.791 -2.002
H -1.418 -0.683 -1.342
H 0.247 -1.290 -1.455

19
C[C@@H]1C[C@@H](/C=N/O)C1 conformer 2, 0.23 kcal/mol
C 0.144 2.313 -1.118
C 0.237 0.936 -0.503
C -0.973 -0.016 -0.636
C -0.729 -0.483 0.815
C 0.096 -1.714 0.957
N 0.452 -2.392 -0.059
O 1.246 -3.485 0.334
C 0.112 0.808 1.032
H 0.105 2.255 -2.206
H 1.003 2.927 -0.845
H -0.758 2.824 -0.776
H 1.138 0.424 -0.841
H -1.903 0.550 -0.702
H -0.945 -0.774 -1.413
H -1.608 -0.575 1.453
H 0.419 -2.020 1.951
H 1.442 -3.908 -0.505
H 1.026 0.720 1.617
H -0.505 1.608 1.444

19
C[C@@H]1C[C@@H](/C=N/O)C1 conformer 3, 0.46 kcal/mol
C -0.315 2.499 0.633
C -0.105 1.065 1.078
C 1.121 0.394 0.412
C 0.156 -0.213 -0.644
C 0.429 -1.596 -1.110
N -0.342 -2.553 -0.781
O 0.124 -3.766 -1.318
C -1.007 0.052 0.332
H 0.459 3.153 1.037
H -0.284 2.579 -0.455
H -1.284 2.874 0.965
H -0.134 1.001 2.165
H 1.917 1.047 0.056
H 1.545 -0.388 1.040
H 0.099 0.446 -1.512
H 1.306 -1.793 -1.724
H -0.532 -4.394 -1.010
H -1.937 0.428 -0.092
H -1.215 -0.833 0.928

### C[C@H]1C[C@H](/C=N/O)O[C@@H]1N

conformer	shape	energy above the lowest (kcal/mol)
1	C3-C4-C5-N6 15°; C5-N6-O7-H19 -180°; O8-C9-N10-H21 62°	0.00
2	C3-C4-C5-N6 122°; C5-N6-O7-H19 -178°; O8-C9-N10-H21 -54°	0.11
3	C3-C4-C5-N6 -98°; C5-N6-O7-H19 177°; O8-C9-N10-H21 -53°	0.33
4	C3-C4-C5-N6 118°; C5-N6-O7-H19 -178°; O8-C9-N10-H21 55°	0.78
5	C3-C4-C5-N6 9°; C5-N6-O7-H19 -180°; O8-C9-N10-H21 -63°	1.11

### C[C@H]1C[C@H](/C=N\O)O[C@H]1N

conformer	shape	energy above the lowest (kcal/mol)
1	C3-C4-C5-N6 76°; C5-N6-O7-H19 178°; O8-C9-N10-H21 -65°	0.00
2	C3-C4-C5-N6 75°; C5-N6-O7-H19 177°; O8-C9-N10-H21 -58°	0.42
3	C3-C4-C5-N6 72°; C5-N6-O7-H19 177°; O8-C9-N10-H21 -178°	1.44
4	C3-C4-C5-N6 -65°; C5-N6-O7-H19 180°; O8-C9-N10-H21 -67°	2.74

### C[C@H]1C[C@H](/C=N\O)O[C@@H]1N

conformer	shape	energy above the lowest (kcal/mol)
1	C3-C4-C5-N6 75°; C5-N6-O7-H19 178°; O8-C9-N10-H21 64°	0.00
2	C3-C4-C5-N6 75°; C5-N6-O7-H19 178°; O8-C9-N10-H21 -63°	0.95
3	C3-C4-C5-N6 75°; C5-N6-O7-H19 178°; O8-C9-N10-H21 65°	1.86
4	C3-C4-C5-N6 -138°; C5-N6-O7-H19 6°; O8-C9-N10-H21 -57°; hydrogen bond O7-H···O8 1.76 Å	2.68
5	C3-C4-C5-N6 -59°; C5-N6-O7-H19 -180°; O8-C9-N10-H21 -53°; hydrogen bond N10-H···O7 2.30 Å	3.98

### C[C@H]1C[C@](C=O)(CN)C[C@@H]2OC[C@H](OC(=O)c3nnns3)[C@H]12

conformer	shape	energy above the lowest (kcal/mol)
1	C3-C4-C5-O6 5°; C3-C4-C7-N8 64°; C4-C7-N8-H32 62°; C12-C13-O14-C15 82°; C13-O14-C15-O16 0°	0.00
2	C3-C4-C5-O6 3°; C3-C4-C7-N8 -58°; C4-C7-N8-H32 61°; C12-C13-O14-C15 148°; C13-O14-C15-O16 -10°	0.16
3	C3-C4-C5-O6 134°; C3-C4-C7-N8 -176°; C4-C7-N8-H32 -68°; C12-C13-O14-C15 74°; C13-O14-C15-O16 2°; C1 on C2 axial; C5 on C4 axial; C7 on C4 equatorial; O11 on C10 equatorial; C13 on C22 axial	0.45
4	C3-C4-C5-O6 0°; C3-C4-C7-N8 -176°; C4-C7-N8-H32 -91°; C12-C13-O14-C15 81°; C13-O14-C15-O16 0°	1.00
5	C3-C4-C5-O6 -28°; C3-C4-C7-N8 56°; C4-C7-N8-H32 52°; C12-C13-O14-C15 144°; C13-O14-C15-O16 -4°; C1 on C2 axial; C5 on C4 axial; C7 on C4 equatorial; O11 on C10 equatorial; C13 on C22 axial	1.49